## Geometry, calculated (isolated molecules, Å, at the energy minimum)

### CS[C@]1(C(F)F)C[C@@H](NC(=O)c2ncns2)S[C@H]1S(N)(=O)=O, C9H12F2N4O3S4

34
CS[C@]1(C(F)F)C[C@@H](NC(=O)c2ncns2)S[C@H]1S(N)(=O)=O
C -1.332 -0.956 1.176
H 3.079 -0.981 0.115
F -1.495 -1.865 3.356
N 2.350 4.634 -3.770
N 1.740 3.400 -1.911
O 1.404 0.684 1.216
S 1.441 -0.693 1.613
C -2.070 -3.705 0.853
C 0.052 -1.530 0.817
H -2.915 -4.350 0.624
H -1.252 -3.955 0.178
C 0.986 2.871 -2.844
O -0.585 1.275 -3.580
S -2.672 -2.034 0.560
C -0.829 0.183 -0.998
H -2.520 0.625 0.290
C -1.513 -0.697 2.671
H -1.787 -3.850 1.891
O 1.470 -1.042 2.998
N -0.069 1.346 -1.353
C 2.485 4.385 -2.485
F -2.718 -0.116 2.884
H -0.749 -0.046 3.091
H 3.181 4.957 -1.892
C 0.032 1.747 -2.641
H -0.962 1.149 0.921
H 3.388 -1.727 1.610
S 1.225 3.595 -4.366
N 2.702 -1.460 0.918
C -1.472 0.348 0.388
H -1.565 0.025 -1.780
S 0.201 -1.351 -0.965
H 0.165 -2.572 1.106
H 0.605 1.706 -0.690

Rotational constants (GHz): 0.404, 0.117, 0.107

### CS[C@]1(C(F)F)C[C@@H](NC(=O)c2ncns2)S[C@@H]1S(N)(=O)=O, C9H12F2N4O3S4

34
CS[C@]1(C(F)F)C[C@@H](NC(=O)c2ncns2)S[C@@H]1S(N)(=O)=O
N -1.988 1.717 -3.968
H -1.412 -0.854 0.512
C -0.698 -0.035 0.563
H -1.253 0.896 0.693
F -1.379 -0.964 3.181
C -0.388 -0.041 3.073
C -1.260 -0.269 -2.667
H 3.917 -0.879 2.387
O -1.298 -1.483 -2.549
C -2.738 1.966 -5.077
H 0.506 -0.930 -0.992
C -0.124 -2.958 1.242
H 0.298 -0.154 3.906
C -1.969 0.419 -3.780
C 1.262 1.000 1.476
C 0.130 0.051 -0.712
H 0.370 -3.926 1.286
H -0.503 -2.810 0.233
S 2.812 1.068 2.376
N -3.279 0.960 -5.730
H -2.887 2.978 -5.418
N 3.760 -0.093 1.779
S 1.183 -1.779 1.642
H -0.682 1.562 -1.994
S 1.527 1.157 -0.315
C 0.294 -0.182 1.713
H 0.775 1.905 1.843
S -2.861 -0.427 -4.955
O 2.493 0.738 3.729
F -0.992 1.177 3.163
H 4.531 0.228 1.219
H -0.928 -2.933 1.969
O 3.382 2.323 2.013
N -0.600 0.568 -1.840

Rotational constants (GHz): 0.408, 0.104, 0.096

### CS[C@]1(C(F)F)CC[C@@H]1N, C6H11F2NS

21
CS[C@]1(C(F)F)CC[C@@H]1N
C 0.110 0.241 -1.826
H -2.767 -0.138 0.488
C -0.180 -1.391 0.188
F 0.946 -0.658 -2.421
H -2.801 0.967 -0.908
C 0.093 0.037 -0.333
H 1.493 1.456 1.715
H 0.585 -0.835 2.160
H 2.472 1.744 0.432
C 1.511 -0.062 0.359
S -0.853 1.338 0.481
C 0.961 -1.213 1.211
N 2.132 1.028 1.058
H 0.066 -2.126 -0.577
H 1.624 -2.054 1.391
H 2.208 -0.444 -0.385
H 0.430 1.242 -2.113
H -1.175 -1.593 0.572
F -1.123 0.020 -2.362
H -3.169 1.568 0.723
C -2.562 0.873 0.146

Rotational constants (GHz): 1.261, 1.139, 0.807

### CS[C@]1(C(F)F)CCC[C@H](CCC[C@]2(C)c3nnoc3C[C@@H]2S)C1, C17H26F2N2OS2

50
CS[C@]1(C(F)F)CCC[C@H](CCC[C@]2(C)c3nnoc3C[C@@H]2S)C1
H -0.220 -5.079 -0.906
F -0.256 -2.260 3.789
C -2.426 -0.999 2.281
H -1.659 -4.222 -0.338
C 0.278 -0.649 1.206
C -1.798 -2.068 1.383
C 0.489 3.507 -2.328
H -0.328 3.907 -1.730
H 1.733 1.870 -3.850
H 0.189 3.541 -3.375
S 0.413 -3.006 -0.031
C 1.645 -0.076 -2.960
H 3.688 3.027 -2.805
H -0.195 2.450 2.671
C 0.109 2.384 0.540
C -0.265 -2.071 1.396
H 2.156 -0.640 -2.175
H 0.025 -0.367 0.181
H 1.341 1.760 2.196
H -3.502 -0.992 2.099
C -0.324 0.389 2.153
H -0.852 2.073 0.126
O -0.798 -0.932 -2.867
S 3.650 1.738 -2.448
C 0.179 -0.068 -2.718
H 1.950 -0.477 -3.923
H 1.366 -0.664 1.284
H -2.105 -1.883 0.349
H -2.280 -1.254 3.329
C -0.265 1.085 -2.177
C 1.241 2.025 -0.427
H -2.287 1.117 2.678
H -0.586 -5.053 0.820
H -0.088 0.098 3.180
C -0.630 -4.474 -0.100
H 1.615 1.022 -0.218
H 0.104 -3.830 2.635
H 2.088 2.695 -0.270
C -1.844 0.381 2.003
H 0.055 3.471 0.623
C 0.277 1.786 1.943
H -2.113 0.678 0.985
N -1.611 0.932 -1.962
C 0.825 2.085 -1.903
N -1.993 -0.199 -2.338
H 1.356 4.156 -2.191
C 1.911 1.454 -2.858
C 0.290 -2.756 2.640
H -2.178 -3.054 1.658
F 1.628 -2.561 2.751

Rotational constants (GHz): 0.305, 0.147, 0.140